# Reaction enthalpies from bond strengths, computed (isolated molecules, 298.15 K, bond dissociation enthalpies in kJ/mol, from a machine-learned potential, ±2 kJ/mol)

C=COCC=CC(C)C + C → CC=CC(C)C + C=COC; broken C-C in C=COCC=CC(C)C 415.5, C-H in C 438.0; formed C-C in CC=CC(C)C 424.0, C-H in C=COC 412.0; ΔH 853.5 - 836.0 = 17.5 kJ/mol

N#Cc1cnc(F)cn1 + Br → Fc1cnc(Br)cn1 + C#N; broken C-C in N#Cc1cnc(F)cn1 528.1, Br-H in Br 364.7; formed C-Br in Fc1cnc(Br)cn1 325.8, C-H in C#N 528.3; ΔH 892.8 - 854.1 = 38.7 kJ/mol

C=C(C)C1CCC(=O)N1 + CCl → C=C(C)C + O=C1CCC(Cl)N1; broken C-C in C=C(C)C1CCC(=O)N1 389.0, C-Cl in CCl 349.7; formed C-C in C=C(C)C 415.3, C-Cl in O=C1CCC(Cl)N1 339.5; ΔH 738.7 - 754.8 = -16.1 kJ/mol

CS(=O)(=O)CC(O)Br + ClCl → OC(Cl)Br + CS(=O)(=O)CCl; broken C-C in CS(=O)(=O)CC(O)Br 382.6, Cl-Cl in ClCl 242.0; formed C-Cl in OC(Cl)Br 331.5, C-Cl in CS(=O)(=O)CCl 344.8; ΔH 624.6 - 676.3 = -51.7 kJ/mol